Relaxed molecules, calculated positions (Å). Atoms in the order of the SMILES, hydrogens last

20
C8H10O2
C 3.418 2.486 -0.584
C 2.834 1.435 -0.540
C 2.139 0.157 -0.500
C 1.021 0.111 0.520
O 0.648 1.025 1.203
O 0.501 -1.130 0.540
C -0.660 -1.320 1.366
C -1.918 -1.233 0.518
C -2.088 0.106 -0.128
C -2.096 0.298 -1.445
H 3.925 3.418 -0.617
H 2.831 -0.655 -0.280
H 1.696 -0.069 -1.471
H -0.551 -2.312 1.795
H -0.658 -0.574 2.157
H -2.767 -1.444 1.176
H -1.892 -2.011 -0.245
H -2.176 0.958 0.537
H -1.995 -0.532 -2.132
H -2.210 1.285 -1.869

SMILES: C#CCC(=O)OCCC=C

24
C10H10O3S
O -0.550 1.981 1.695
C -0.918 1.226 0.810
C -0.212 -0.045 0.512
C 0.843 -0.406 1.243
C 1.635 -1.648 1.020
O 1.088 -2.397 -0.037
C 3.081 -1.292 0.735
C 3.539 -1.065 -0.629
O 3.807 -2.311 0.046
C -2.093 1.555 -0.009
C -2.681 0.853 -1.036
C -3.814 1.515 -1.567
C -4.057 2.703 -0.931
S -2.927 3.025 0.305
H -0.557 -0.677 -0.293
H 1.161 0.243 2.052
H 1.622 -2.237 1.947
H 1.761 -3.043 -0.279
H 3.620 -0.829 1.555
H 2.826 -1.137 -1.439
H 4.414 -0.452 -0.799
H -2.321 -0.099 -1.393
H -4.418 1.133 -2.375
H -4.850 3.405 -1.132

SMILES: O=C(/C=C/[C@@H](O)[C@@H]1CO1)c1cccs1